Tautomeric equilibria (computed, isolated molecules, 298.15 K, from a machine-learned potential, ±0.4 kcal/mol):

| tautomer A | tautomer B | ΔH (A to B) (kcal/mol) | ΔG (A to B) (kcal/mol) |
| --- | --- | --- | --- |
| O=C(Cc1ccccc1)C(=O)OC(F)(F)F | O=C(OC(F)(F)F)C(O)=Cc1ccccc1 | -2.7 | -2.3 |
| NC(=O)c1ccc[nH]1 | NC(=O)C1C=CC=N1 | 18.4 | 18.5 |
| NC(=O)c1ccc[nH]1 | N=C(O)C1C=CC=N1 | 31.9 | 32.3 |
| NC(=O)c1ccc[nH]1 | NC(O)=C1C=CC=N1 | 20.5 | 20.8 |
| NC(=O)c1ccc[nH]1 | N=C(O)c1ccc[nH]1 | 13.0 | 13.4 |
| O=C(CC(F)(F)F)NCBr | OC(=CC(F)(F)F)NCBr | 18.6 | 19.0 |
| O=C(CC(F)(F)F)NCBr | OC(CC(F)(F)F)=NCBr | 13.5 | 13.9 |
| C=CCCC([SiH3])C(=O)O | C=CCCC([SiH3])=C(O)O | 21.5 | 21.8 |
| CC(=O)OCOCCc1ccccc1 | C=C(O)OCOCCc1ccccc1 | 28.0 | 27.3 |
| CSC1CCC(C(=O)O)C1 | CSC1CCC(=C(O)O)C1 | 24.8 | 23.0 |